## Vibrations (computed, isolated molecules, harmonic)

### C1CC[C@H]2[C@H](C1)CCN[C@H]1CCNC[C@H]21, C13H24N2

Vibrational wavenumbers, cm⁻¹: 75, 84, 120, 153, 213, 231, 267, 292, 310, 318, 346, 385, 395, 397, 434, 442, 475, 488, 532, 561, 586, 617, 739, 791, 807, 829, 844, 856, 862, 900, 906, 926, 960, 969, 982, 984, 1013, 1030, 1050, 1066, 1075, 1089, 1112, 1113, 1128, 1133, 1141, 1149, 1163, 1183, 1196, 1215, 1234, 1240, 1250, 1267, 1279, 1285, 1298, 1311, 1324, 1330, 1340, 1350, 1362, 1365, 1376, 1378, 1382, 1384, 1391, 1393, 1396, 1400, 1406, 1431, 1481, 1487, 1487, 1490, 1492, 1493, 1496, 1503, 1508, 1515, 1528, 2913, 2933, 2974, 2980, 2989, 3005, 3011, 3014, 3016, 3019, 3020, 3025, 3034, 3058, 3062, 3070, 3075, 3077, 3082, 3090, 3092, 3098, 3500, 3533
Zero-point energy: 229.1 kcal/mol
Entropy at 298.15 K (vibrations below 60 cm^-1 counted as 60): 461.3 J/(mol K)
Rotational constants (GHz): 0.990, 0.451, 0.334

### C1CC[C@H]2[C@H](C1)CCN[C@H]1CCNC[C@@H]21, C13H24N2

Vibrational wavenumbers, cm⁻¹: 82, 104, 124, 163, 190, 220, 246, 268, 290, 300, 316, 349, 365, 389, 429, 454, 480, 512, 544, 554, 641, 684, 702, 767, 791, 822, 837, 861, 883, 903, 908, 912, 941, 968, 988, 990, 994, 1019, 1037, 1062, 1070, 1076, 1101, 1108, 1122, 1131, 1147, 1159, 1168, 1175, 1200, 1224, 1232, 1243, 1256, 1265, 1274, 1285, 1298, 1306, 1316, 1328, 1332, 1346, 1359, 1365, 1369, 1374, 1381, 1388, 1390, 1395, 1403, 1408, 1410, 1427, 1478, 1484, 1485, 1488, 1495, 1498, 1505, 1506, 1508, 1519, 1523, 2930, 2936, 2961, 2976, 2983, 2996, 2996, 3016, 3017, 3019, 3020, 3028, 3036, 3044, 3058, 3061, 3068, 3071, 3072, 3076, 3079, 3089, 3547, 3573
Zero-point energy: 228.8 kcal/mol
Entropy at 298.15 K (vibrations below 60 cm^-1 counted as 60): 461.9 J/(mol K)
Rotational constants (GHz): 1.041, 0.458, 0.358

### C1CC[C@H]2[C@H](C1)CCN[C@@H]1CCNC[C@H]21, C13H24N2

Vibrational wavenumbers, cm⁻¹: 75, 90, 142, 156, 194, 202, 223, 263, 312, 326, 348, 364, 394, 408, 422, 482, 497, 532, 547, 576, 598, 667, 773, 778, 800, 827, 845, 851, 870, 886, 911, 923, 953, 959, 964, 985, 1004, 1010, 1032, 1056, 1077, 1079, 1098, 1107, 1119, 1133, 1148, 1162, 1164, 1171, 1186, 1214, 1218, 1234, 1258, 1260, 1279, 1286, 1299, 1326, 1332, 1336, 1348, 1348, 1360, 1368, 1374, 1380, 1381, 1386, 1386, 1396, 1399, 1404, 1411, 1424, 1477, 1482, 1486, 1491, 1492, 1497, 1500, 1501, 1506, 1507, 1518, 2929, 2956, 2978, 2992, 3008, 3014, 3016, 3022, 3025, 3033, 3034, 3038, 3038, 3059, 3060, 3066, 3072, 3074, 3078, 3088, 3090, 3090, 3495, 3523
Zero-point energy: 229.2 kcal/mol
Entropy at 298.15 K (vibrations below 60 cm^-1 counted as 60): 461.1 J/(mol K)
Rotational constants (GHz): 0.999, 0.462, 0.357